**Calculated enthalpies of homolysis (isolated molecules, 298.15 K, from a machine-learned potential, ±0.5 kcal/mol)**

ClCN1CCCO1

bond: radicals formed, enthalpy of homolysis (kcal/mol)
- C-N: [CH2]Cl + C1C[N]OC1, 66.2
- C-Cl: [Cl] (chlorine atom) + [CH2]N1CCCO1, 81.1
- C-H: ClCN1[CH]CCO1 + [H] (hydrogen atom), 94.1
- C-H: ClCN1CC[CH]O1 + [H] (hydrogen atom), 94.5
- C-H: Cl[CH]N1CCCO1 + [H] (hydrogen atom), 96.4
- C-H: ClCN1C[CH]CO1 + [H] (hydrogen atom), 98.7

FC(F)(F)N1CCCO1

- C-N: F[C](F)F + C1C[N]OC1, 76.9
- C-H: FC(F)(F)N1CC[CH]O1 + [H] (hydrogen atom), 95.8
- C-H: FC(F)(F)N1[CH]CCO1 + [H] (hydrogen atom), 95.9
- C-H: FC(F)(F)N1C[CH]CO1 + [H] (hydrogen atom), 99.4
- C-F: [F] (fluorine atom) + F[C](F)N1CCCO1, 125.0